# Reaction enthalpies from bond strengths, computed (isolated molecules, 298.15 K, bond dissociation enthalpies in kJ/mol, ±2 kJ/mol)

NCCNC(=O)C(N)c1ccccc1 + chloromethane, CCl → CCNC(=O)C(N)c1ccccc1 + NCCl: ΔH -20 kJ/mol
  broken: C-C in NCCNC(=O)C(N)c1ccccc1 322, C-Cl in chloromethane, CCl 350
  formed: C-C in CCNC(=O)C(N)c1ccccc1 349, C-Cl in NCCl 343

NCNC(=O)C(N)C(F)(F)F + chlorine, ClCl → NC(Cl)NC(=O)C(N)C(F)(F)F + hydrogen chloride, Cl: ΔH -130 kJ/mol
  broken: C-H in NCNC(=O)C(N)C(F)(F)F 390, Cl-Cl in chlorine, ClCl 242
  formed: C-Cl in NC(Cl)NC(=O)C(N)C(F)(F)F 331, H-Cl in hydrogen chloride, Cl 431

NCNC(=O)C(N)C(N)=O + chlorine, ClCl → NCl + NCNC(=O)C(Cl)C(N)=O: ΔH 41 kJ/mol
  broken: N-C in NCNC(=O)C(N)C(N)=O 352, Cl-Cl in chlorine, ClCl 242
  formed: N-Cl in NCl 256, C-Cl in NCNC(=O)C(Cl)C(N)=O 297

NCNC(=O)C(N)C1CC1 + ammonia, N → aminocyclopropane, NC1CC1 + NCNC(=O)CN: ΔH 49 kJ/mol
  broken: C-C in NCNC(=O)C(N)C1CC1 364, N-H in ammonia, N 449
  formed: C-N in aminocyclopropane, NC1CC1 400, C-H in NCNC(=O)CN 364